**Geometry, computed (isolated molecules, Å, at the energy minimum)**

29
C9H18S2
C -2.11 2.82 -0.23
C -1.83 0.97 1.61
H 1.93 -2.89 1.92
H -0.82 0.26 -1.43
H -1.73 3.82 0.01
H 1.46 -1.15 -2.00
H -1.67 1.62 2.46
H 1.19 0.28 -0.04
C 2.03 -1.85 -1.38
H 2.67 -0.19 0.80
H -3.16 2.77 0.05
H -0.28 1.84 0.42
H -2.68 2.35 -2.37
H -2.52 0.29 -0.95
C 2.28 -2.88 0.89
H 0.46 -2.13 0.04
S -1.10 -0.65 1.97
H 2.17 -3.88 0.48
C 1.62 -0.46 0.64
H 3.08 -1.54 -1.41
C -1.34 1.60 0.33
C -1.87 2.26 -1.65
C 1.52 -1.86 0.06
S 0.86 -0.24 2.28
H -2.90 0.76 1.54
H 1.95 -2.84 -1.83
H 3.35 -2.64 0.90
H -0.96 2.68 -2.09
C -1.61 0.88 -1.01

Structure: CC(C)CSSCC1CCC1

24
C6H15NS2
H -1.86 3.33 0.69
C -1.19 2.49 0.47
H -0.94 -0.34 0.66
C -0.61 -2.35 -1.02
C -0.01 -0.86 0.87
H -0.27 -2.83 -1.94
H -0.96 -3.14 -0.35
H -1.46 -1.72 -1.27
S 1.15 0.30 1.67
C 0.52 -1.55 -0.38
H -0.84 1.28 -1.13
H 2.53 -1.87 0.37
C 0.24 2.98 0.61
N -1.56 1.94 -0.82
H 1.43 -3.23 0.61
H -1.58 2.67 -1.52
H 2.09 -2.90 -0.99
H 0.83 -0.77 -1.08
H -1.37 1.74 1.24
H 0.46 3.77 -0.11
C 1.71 -2.44 -0.08
S 1.49 1.71 0.25
H 0.43 3.37 1.61
H -0.21 -1.59 1.65

Structure: CC(C)CSSCCN

23
C6H14OS2
H 0.68 -0.18 -0.18
H -2.04 -1.14 0.75
H -1.82 -2.86 0.46
H 1.13 2.30 2.64
H 0.46 -0.12 -1.94
H -0.83 3.23 1.40
O 2.20 1.80 1.01
H -0.24 -3.68 -1.32
C 0.14 3.10 0.92
S -1.27 1.08 -0.82
H 2.05 1.79 0.06
C -0.75 -1.61 -0.94
H 0.68 4.04 0.94
H 0.35 1.09 1.63
S -0.13 2.76 -0.85
H 0.62 -2.53 -2.35
C -0.05 -0.26 -0.99
C 0.94 2.01 1.61
H -1.57 -1.60 -1.66
H -0.52 -1.92 1.19
C -1.32 -1.89 0.45
C 0.24 -2.70 -1.34
H 1.08 -2.72 -0.65

Structure: CC(C)CSSCCO

32
C12H18S2
H -0.05 -2.22 0.38
C 2.00 -0.51 0.26
H -1.49 2.52 0.01
C -2.44 0.24 1.15
C 1.88 1.87 -1.20
H 1.83 2.79 -1.77
H 0.55 -3.33 1.62
H -1.52 -0.59 -2.09
H 1.76 -1.49 -1.64
C 1.98 -1.80 1.03
C -2.12 -0.66 -1.18
H -3.17 -0.50 -1.46
H -2.04 -1.68 -0.80
S -0.26 -1.28 2.57
H 2.50 -2.58 0.47
H -2.18 1.05 1.83
H -0.62 0.22 0.06
C -1.68 0.36 -0.16
C 1.84 -0.54 -1.13
H -3.52 0.29 0.98
C 0.55 -2.30 1.28
H -2.90 1.98 -0.91
C 1.78 0.65 -1.86
C 2.04 1.90 0.18
C -1.85 1.78 -0.70
H -1.29 1.90 -1.62
H 2.50 -1.69 1.99
C 2.10 0.72 0.90
H 2.12 2.85 0.69
H 2.22 0.75 1.98
S -2.23 -1.32 2.07
H 1.67 0.61 -2.93

Structure: CC(C)CSSCCc1ccccc1